**Computed bond lengths and angles (gas phase, atoms numbered as in the SMILES, hydrogens last)**

N#CCCSC(=O)CC(F)F

bond: length (Å)
- N1#C2: 1.156
- C2-C3: 1.463
- C3-C4: 1.528
- C4-S5: 1.801
- S5-C6: 1.764
- C6=O7: 1.208
- C6-C8: 1.512
- C8-C9: 1.509
- C9-F10: 1.355
- C9-F11: 1.359
- C3-H12: 1.088
- C3-H13: 1.089
- C4-H14: 1.087
- C4-H15: 1.088
- C8-H16: 1.089
- C8-H17: 1.090
- C9-H18: 1.087

angle: value (degrees)
- N1-C2-C3: 178.2
- C2-C3-C4: 110.6
- C3-C4-S5: 111.8
- C4-S5-C6: 98.9
- S5-C6-O7: 123.6
- S5-C6-C8: 113.9
- O7-C6-C8: 122.5
- C6-C8-C9: 110.0
- C8-C9-F10: 109.4
- C8-C9-F11: 109.3
- F10-C9-F11: 107.3

N#CCCSC(=O)CC=O

bond: length (Å)
- N1#C2: 1.156
- C2-C3: 1.462
- C3-C4: 1.527
- C4-S5: 1.802
- S5-C6: 1.764
- C6=O7: 1.209
- C6-C8: 1.510
- C8-C9: 1.516
- C9=O10: 1.203
- C3-H11: 1.088
- C3-H12: 1.090
- C4-H13: 1.087
- C4-H14: 1.088
- C8-H15: 1.087
- C8-H16: 1.093
- C9-H17: 1.101

angle: value (degrees)
- N1-C2-C3: 178.8
- C2-C3-C4: 112.2
- C3-C4-S5: 113.4
- C4-S5-C6: 98.7
- S5-C6-O7: 123.8
- S5-C6-C8: 113.7
- O7-C6-C8: 122.5
- C6-C8-C9: 110.3
- C8-C9-O10: 122.8

N#CCCSC(=O)C[N+](=O)[O-]

bond: length (Å)
- N1#C2: 1.156
- C2-C3: 1.462
- C3-C4: 1.527
- C4-S5: 1.804
- S5-C6: 1.766
- C6=O7: 1.202
- C6-C8: 1.521
- C8-N9: 1.486
- N9=O10: 1.219
- N9-O11: 1.219
- C3-H12: 1.090
- C3-H13: 1.088
- C4-H14: 1.087
- C4-H15: 1.088
- C8-H16: 1.086
- C8-H17: 1.086

angle: value (degrees)
- N1-C2-C3: 178.3
- C2-C3-C4: 111.9
- C3-C4-S5: 113.3
- C4-S5-C6: 98.1
- S5-C6-O7: 124.6
- S5-C6-C8: 112.0
- O7-C6-C8: 123.4
- C6-C8-N9: 108.8
- C8-N9-O10: 117.0
- C8-N9-O11: 116.7
- O10-N9-O11: 126.3

N#CCCSC(=O)C[SiH3]

bond: length (Å)
- N1#C2: 1.156
- C2-C3: 1.462
- C3-C4: 1.527
- C4-S5: 1.802
- S5-C6: 1.779
- C6=O7: 1.209
- C6-C8: 1.497
- C8-Si9: 1.889
- C3-H10: 1.088
- C3-H11: 1.090
- C4-H12: 1.087
- C4-H13: 1.088
- C8-H14: 1.090
- C8-H15: 1.090
- Si9-H16: 1.474
- Si9-H17: 1.472
- Si9-H18: 1.474

angle: value (degrees)
- N1-C2-C3: 178.8
- C2-C3-C4: 112.1
- C3-C4-S5: 113.3
- C4-S5-C6: 98.5
- S5-C6-O7: 122.5
- S5-C6-C8: 113.4
- O7-C6-C8: 124.0
- C6-C8-Si9: 110.6

N#CCSC(=O)CB(O)O

bond: length (Å)
- N1#C2: 1.156
- C2-C3: 1.459
- C3-S4: 1.807
- S4-C5: 1.774
- C5=O6: 1.212
- C5-C7: 1.497
- C7-B8: 1.591
- B8-O9: 1.353
- B8-O10: 1.357
- C3-H11: 1.088
- C3-H12: 1.087
- C7-H13: 1.089
- C7-H14: 1.095
- O9-H15: 0.965
- O10-H16: 0.960

angle: value (degrees)
- N1-C2-C3: 179.4
- C2-C3-S4: 112.2
- C3-S4-C5: 98.4
- S4-C5-O6: 121.9
- S4-C5-C7: 114.1
- O6-C5-C7: 124.0
- C5-C7-B8: 113.1
- C7-B8-O9: 122.5
- C7-B8-O10: 117.0
- O9-B8-O10: 120.4